Computed reaction enthalpies from bond strengths (gas phase, 298.15 K, bond dissociation enthalpies in kJ/mol, machine-learned potential, ±2 kJ/mol):

O=c1ccoc(S)c1 + CCl (chloromethane) -> CS (methanethiol) + O=c1ccoc(Cl)c1; broken S-C in O=c1ccoc(S)c1 366.0, C-Cl in CCl (chloromethane) 349.7; formed S-C in CS (methanethiol) 311.1, C-Cl in O=c1ccoc(Cl)c1 397.5; ΔH 715.7 - 708.6 = 7.1 kJ/mol